Computed isomers (isolated molecules, 298.15 K)

C11H9NO3 (±3 kJ/mol)

| isomer | relative enthalpy (kJ/mol) |
| --- | --- |
| O=[N+]([O-])c1ccc2cccc(CO)c2c1 | 240 |
| COc1ccc2cccc([N+](=O)[O-])c2c1 | 272 |
| O=[N+]([O-])c1ccc(Cc2ccccc2)o1 | 326 |
| O=C(O)Cc1ccc(-c2ccncc2)o1 | 0 |
| NC(=O)c1ccc(Oc2ccccc2)o1 | 38 |
| CC(=O)Oc1ccc(-c2ccncc2)o1 | 46 |

C16H20ClN3O2 (±4 kJ/mol)

| isomer | relative enthalpy (kJ/mol) |
| --- | --- |
| CCOc1c(OC(C)(C)C)ccc(Cl)c1Nc1ccncn1 | 0 |
| CC(C)(C)ONc1ccc2ncncc2c1OC[C@H]1C[C@H]1Cl | 216 |

C14H23NSi (±1.1 kJ/mol)

| isomer | relative enthalpy (kJ/mol) |
| --- | --- |
| C[Si](C)(C)[C@@H]1C[C@H](NCc2ccccc2)C1 | 1 |
| C[Si](C)(C)[C@@H]1C[C@@H](NCc2ccccc2)C1 | 0 |

C9H8N2S (±2 kJ/mol)

| isomer | relative enthalpy (kJ/mol) |
| --- | --- |
| Nc1ccc2ccc(S)cc2n1 | 0 |
| Nc1nc(-c2ccccc2)cs1 | 34 |
| C=C[C@H](SC#N)c1ccncc1 | 187 |

C12H19NO3 (±3 kJ/mol)

| isomer | relative enthalpy (kJ/mol) |
| --- | --- |
| CC(=O)NCC(=O)[C@H](C=O)[C@H](C)C1CCC1 | 0 |
| COC(COc1ccccc1)(OC)N(C)C | 96 |
| CCO[C@H](O)Cc1[nH]cc2c1CC[C@@H]2OC | 27 |
| C=C(COC1(C(=O)OC)CC1)[C@H]1CCNC1 | 145 |
| COC(=O)c1oc(C(C)(C)C)cc1N(C)C | 2 |
| C=C[C@H]1C[C@H](/C=N/OC(C)=O)CC[C@H]1CO | 125 |
| CCO[C@H]1O[C@H]2C[C@H](C#N)CC[C@H]2[C@H]1OC | 33 |
| COCC(Cc1ccc(N)cc1)(OC)OC | 55 |

C10H11N3O (±3 kJ/mol)

| isomer | relative enthalpy (kJ/mol) |
| --- | --- |
| CC(=O)c1nc2ccc(CN)cc2[nH]1 | 73 |
| CCc1nc2ccc(C(N)=O)cc2[nH]1 | 0 |
| CC(=O)Nc1ccc(CN)c(C#N)c1 | 95 |
| CC(=O)Nc1ccc2nc(C)[nH]c2c1 | 13 |
| NCc1cc(-c2ccc(N)cc2)no1 | 236 |
| CC(=O)c1ccc2nc(CN)[nH]c2c1 | 65 |